Conformers of C=C/C=C(/C(=O)C(F)F)C(C)(C)C (computed, isolated molecules, atoms numbered as in the SMILES, hydrogens last, ±0.004 eV)

conformer	shape	relative energy (eV)
1	C1-C2-C3-C4 -180°; C3-C4-C5-O6 -120°; C4-C5-C7-F8 52°; C3-C4-C10-C11 67°	0.000
2	C1-C2-C3-C4 60°; C3-C4-C5-O6 146°; C4-C5-C7-F8 81°; C3-C4-C10-C11 23°	0.145
3	C1-C2-C3-C4 77°; C3-C4-C5-O6 -58°; C4-C5-C7-F8 119°; C3-C4-C10-C11 48°	0.265
4	C1-C2-C3-C4 -65°; C3-C4-C5-O6 67°; C4-C5-C7-F8 32°; C3-C4-C10-C11 -27°	0.269